Computed enthalpies of homolysis (gas phase, 298.15 K, some bonds left out, from a machine-learned potential, ±0.6 kcal/mol)

COC1(NO)Nc2cnnnc2N1

bond: radicals formed; enthalpy of homolysis (kcal/mol)
C-H: COC1(NO)Nc2[c]nnnc2N1 + hydrogen atom ([H]); 109.1
C-H: [CH2]OC1(NO)Nc2cnnnc2N1 + hydrogen atom ([H]); 99.1
N-H: COC1(NO)[N]c2nnncc2N1 + hydrogen atom ([H]); 95.0
N-H: COC1(NO)[N]c2cnnnc2N1 + hydrogen atom ([H]); 89.2
C-O: methyl radical ([CH3]) + [O]C1(NO)Nc2cnnnc2N1; 86.2
N-H: COC1([N]O)Nc2cnnnc2N1 + hydrogen atom ([H]); 86.2
C-O: methoxy radical (C[O]) + ON[C]1Nc2cnnnc2N1; 85.2
O-H: COC1(N[O])Nc2cnnnc2N1 + hydrogen atom ([H]); 77.9
C-N: CO[C]1Nc2cnnnc2N1 + [NH]O; 71.1
N-O: COC1([NH])Nc2cnnnc2N1 + hydroxyl radical ([OH]); 66.4

COC1(O)CCOC1[N+](=O)[O-]

O-H: COC1([O])CCOC1[N+](=O)[O-] + hydrogen atom ([H]); 106.4
C-H: COC1(O)[CH]COC1[N+](=O)[O-] + hydrogen atom ([H]); 100.0
C-O: CO[C]1CCOC1[N+](=O)[O-] + hydroxyl radical ([OH]); 98.0
C-H: COC1(O)C[CH]OC1[N+](=O)[O-] + hydrogen atom ([H]); 97.1
C-H: [CH2]OC1(O)CCOC1[N+](=O)[O-] + hydrogen atom ([H]); 97.0
C-H: COC1(O)CCO[C]1[N+](=O)[O-] + hydrogen atom ([H]); 90.0
C-O: methoxy radical (C[O]) + O=[N+]([O-])C1OCC[C]1O; 87.1
C-O: methyl radical ([CH3]) + [O]C1(O)CCOC1[N+](=O)[O-]; 84.2

COC1(O)CNC(B(O)O)NC1

B-O: COC1(O)CNC([B]O)NC1 + hydroxyl radical ([OH]); 151.5
C-O: CO[C]1CNC(B(O)O)NC1 + hydroxyl radical ([OH]); 102.8
O-H: COC1([O])CNC(B(O)O)NC1 + hydrogen atom ([H]); 102.1
C-H: [CH2]OC1(O)CNC(B(O)O)NC1 + hydrogen atom ([H]); 96.2
N-H: COC1(O)C[N]C(B(O)O)NC1 + hydrogen atom ([H]); 95.6
C-B: COC1(O)CN[CH]NC1 + O[B]O; 94.3
C-H: COC1(O)[CH]NC(B(O)O)NC1 + hydrogen atom ([H]); 92.8
C-O: methoxy radical (C[O]) + OB(O)C1NC[C](O)CN1; 92.5
C-H: COC1(O)CN[C](B(O)O)NC1 + hydrogen atom ([H]); 80.5
C-O: methyl radical ([CH3]) + [O]C1(O)CNC(B(O)O)NC1; 79.6

COC1(OC(C)(C)C)CCCCCN1

C-H: [CH2]C(C)(C)OC1(OC)CCCCCN1 + hydrogen atom ([H]); 102.0
C-H: COC1(OC(C)(C)C)CCC[CH]CN1 + hydrogen atom ([H]); 96.3
N-H: COC1(OC(C)(C)C)CCCCC[N]1 + hydrogen atom ([H]); 96.3
C-H: COC1(OC(C)(C)C)CC[CH]CCN1 + hydrogen atom ([H]); 96.3
C-H: COC1(OC(C)(C)C)C[CH]CCCN1 + hydrogen atom ([H]); 96.2
C-H: COC1(OC(C)(C)C)[CH]CCCCN1 + hydrogen atom ([H]); 96.0
C-H: [CH2]OC1(OC(C)(C)C)CCCCCN1 + hydrogen atom ([H]); 95.4
C-H: COC1(OC(C)(C)C)CCCC[CH]N1 + hydrogen atom ([H]); 93.3
C-O: CO[C]1CCCCCN1 + CC(C)(C)[O]; 84.3
C-O: methoxy radical (C[O]) + CC(C)(C)O[C]1CCCCCN1; 84.2
C-C: COC1(O[C](C)C)CCCCCN1 + methyl radical ([CH3]); 83.2
C-O: methyl radical ([CH3]) + CC(C)(C)OC1([O])CCCCCN1; 80.2
C-O: COC1([O])CCCCCN1 + tert-butyl radical (C[C](C)C); 77.8

COC1(OC2COCO2)COC([N+](=O)[O-])S1

C-H: COC1(OC2COCO2)[CH]OC([N+](=O)[O-])S1 + hydrogen atom ([H]); 100.2
C-H: COC1(O[C]2COCO2)COC([N+](=O)[O-])S1 + hydrogen atom ([H]); 99.7
C-H: [CH2]OC1(OC2COCO2)COC([N+](=O)[O-])S1 + hydrogen atom ([H]); 98.3
C-H: COC1(OC2[CH]OCO2)COC([N+](=O)[O-])S1 + hydrogen atom ([H]); 96.0
C-H: COC1(OC2CO[CH]O2)COC([N+](=O)[O-])S1 + hydrogen atom ([H]); 95.6
C-H: COC1(OC2COCO2)CO[C]([N+](=O)[O-])S1 + hydrogen atom ([H]); 88.7
C-O: methoxy radical (C[O]) + O=[N+]([O-])C1OC[C](OC2COCO2)S1; 86.8
C-O: CO[C]1COC([N+](=O)[O-])S1 + [O]C1COCO1; 85.2
C-O: methyl radical ([CH3]) + [O]C1(OC2COCO2)COC([N+](=O)[O-])S1; 81.4

COC1(P(C)C)CC1Cl

C-H: COC1(P(C)C)[CH]C1Cl + hydrogen atom ([H]); 106.3
C-H: COC1(P(C)C)C[C]1Cl + hydrogen atom ([H]); 103.2
C-H: [CH2]P(C)C1(OC)CC1Cl + hydrogen atom ([H]); 97.0
C-H: [CH2]OC1(P(C)C)CC1Cl + hydrogen atom ([H]); 95.2
C-Cl: COC1(P(C)C)[CH]C1 + chlorine atom ([Cl]); 89.6
C-O: methoxy radical (C[O]) + CP(C)[C]1CC1Cl; 82.9
C-P: CO[C]1CC1Cl + C[P]C; 73.9
C-P: COC1([P]C)CC1Cl + methyl radical ([CH3]); 72.6